## Electron affinities of radicals (computed, isolated molecules, 298.15 K, from a machine-learned potential, ±0.5 kcal/mol)

radical	anion	electron affinity (kcal/mol)
[CH2]C(=O)NC1COOO1	[CH2-]C(=O)NC1COOO1	47.8
[CH2]C(=O)OC1COOO1	[CH2-]C(=O)OC1COOO1	53.2
[CH2]C(=O)CC1COOO1	[CH2-]C(=O)CC1COOO1	54.8
CC(=O)[CH]C1COOO1	CC(=O)[CH-]C1COOO1	55.8
CC(=O)[N]C1COOO1	CC(=O)[N-]C1COOO1	78.1